# Calculated enthalpies of isomers (gas phase, 298.15 K)

## CH3NO3S (±0.3 kcal/mol)

| isomer | enthalpy above the lowest of these (kcal/mol) |
| --- | --- |
| O=[N+]([O-])OCS | 59.3 |
| O=[N+]([O-])[C@H](O)S | 32.7 |
| O=C(O)N(O)S | 0.0 |

## C5H6N2O2 (±0.19 kcal/mol)

| isomer | enthalpy above the lowest of these (kcal/mol) |
| --- | --- |
| C#CC/N=C\C[N+](=O)[O-] | 2.7 |
| C#CC/N=C/C[N+](=O)[O-] | 0.0 |

## C7H10N2O2 (±0.5 kcal/mol)

| isomer | enthalpy above the lowest of these (kcal/mol) |
| --- | --- |
| N#C[C@H]1CCC[C@H](C(N)=O)O1 | 0.0 |
| CC(=O)N[C@H]1C[C@H](C#N)CO1 | 4.0 |

## C4H6ClNO2 (±0.18 kcal/mol)

| isomer | enthalpy above the lowest of these (kcal/mol) |
| --- | --- |
| CC(=O)N[C@H]1O[C@@H]1Cl | 2.5 |
| CC(=O)N[C@H]1O[C@H]1Cl | 0.0 |

## C9H6N2O2 (±0.2 kcal/mol)

| isomer | enthalpy above the lowest of these (kcal/mol) |
| --- | --- |
| N#Cc1cccc(/C=N\OC=O)c1 | 1.9 |
| N#Cc1cccc(/C=N/OC=O)c1 | 0.0 |

## C6H12O3S (±0.2 kcal/mol)

| isomer | enthalpy above the lowest of these (kcal/mol) |
| --- | --- |
| COCC/C(O)=C\[S@](C)=O | 4.8 |
| COCC/C(O)=C/[S@](C)=O | 0.0 |

## C9H15BrO (±0.2 kcal/mol)

| isomer | enthalpy above the lowest of these (kcal/mol) |
| --- | --- |
| CC[C@H]1CC[C@@H](Br)C[C@H]1C=O | 2.1 |
| CC[C@H]1CC[C@@H](Br)C[C@@H]1C=O | 0.0 |
| CC[C@H]1CC[C@H](Br)C[C@@H]1C=O | 0.0 |
| CC[C@H]1CC[C@H](Br)C[C@H]1C=O | 0.6 |

## C8H16OS (±0.2 kcal/mol)

| isomer | enthalpy above the lowest of these (kcal/mol) |
| --- | --- |
| CS[C@H]1CC[C@@H](CCO)C1 | 0.0 |
| CS[C@H]1CC[C@H](CCO)C1 | 0.0 |